**Enthalpies of isomers, computed (isolated molecules, 298.15 K, ±1 kJ/mol)**

C12H13N3O5

isomer,relative enthalpy (kJ/mol)
O=C(N[C@@H]1OCC[C@@H]1/C=N/O)c1cccc([N+](=O)[O-])c1,0
O=C(N[C@@H]1OCC[C@H]1/C=N/O)c1cccc([N+](=O)[O-])c1,1
O=C(N[C@@H]1OCC[C@@H]1/C=N\O)c1cccc([N+](=O)[O-])c1,4
O=C(N[C@@H]1OCC[C@H]1/C=N\O)c1cccc([N+](=O)[O-])c1,5

C10H7BrN2

isomer,relative enthalpy (kJ/mol)
N#Cc1ccc(/C=C/C=N/Br)cc1,0
N#Cc1ccc(/C=C/C=N\Br)cc1,3
N#Cc1ccc(/C=C\C=N\Br)cc1,12
N#Cc1ccc(/C=C\C=N/Br)cc1,16

C14H21BFN3O4S

isomer,relative enthalpy (kJ/mol)
CC(=O)OB(O)c1noc(S[C@@](C)(CF)CC(C)(C)[C@H](C)C#N)n1,0
CC(=O)OB(O)c1noc(S[C@@](C)(CF)CC(C)(C)[C@@H](C)C#N)n1,2

C13H21F3N4O2

isomer,relative enthalpy (kJ/mol)
NN[C@@]1(OC(F)(F)F)C[C@@H]2C[C@@H](/N=N\C3CCCCC3)[C@@H]2O1,0
NN[C@@]1(OC(F)(F)F)C[C@H]2C[C@@H](/N=N/C3CCCCC3)[C@@H]2O1,66

C12H16S

isomer,relative enthalpy (kJ/mol)
c1csc([C@@H]2CC[C@@H](C3CC3)C2)c1,0
c1csc([C@@H]2CC[C@H](C3CC3)C2)c1,1

C14H17F

isomer,relative enthalpy (kJ/mol)
Fc1cccc(/C=C/C2CCCCC2)c1,0
Fc1cccc(/C=C\C2CCCCC2)c1,16

C5H11ClN2O

isomer,relative enthalpy (kJ/mol)
CO/C(CN)=N/CCCl,0
CO/C(CN)=N\CCCl,16

C8H14FN

isomer,relative enthalpy (kJ/mol)
CN(C)/C(=C/CF)C1CC1,0
CN(C)/C(=C\CF)C1CC1,11